Distorted molecules, computed positions (Å) and forces (eV/Å, ±0.009). Atoms in the order of the SMILES, hydrogens last

CC(=O)OCc1ccncc1:

Energy above the relaxed shape: 0.296 eV

20
positions, forces
C 3.196 -1.034 -0.042 -0.032 -0.016 -0.026
C 1.974 -0.579 0.696 0.019 0.021 -0.025
O 1.401 -1.200 1.553 -0.014 -0.012 0.022
O 1.581 0.638 0.267 0.016 -0.020 0.009
C 0.377 1.148 0.872 0.048 0.135 -0.051
C -0.840 0.629 0.163 -0.221 -1.279 1.160
C -1.291 1.237 -1.005 -0.150 -0.277 0.157
C -2.408 0.718 -1.648 0.045 0.013 0.015
N -3.087 -0.344 -1.208 0.258 0.023 0.264
C -2.647 -0.920 -0.087 0.991 -0.190 1.290
C -1.516 -0.519 0.701 -2.051 3.412 -5.926
H 2.934 -1.211 -1.084 0.010 0.005 0.021
H 3.959 -0.261 -0.018 0.012 0.017 0.001
H 3.566 -1.950 0.405 0.004 -0.006 0.005
H 0.455 2.226 0.764 0.024 0.023 0.015
H 0.362 0.877 1.925 0.008 0.009 -0.019
H -0.784 2.102 -1.409 0.026 -0.005 0.034
H -2.778 1.175 -2.556 -0.010 0.010 -0.017
H -3.208 -1.780 0.256 -0.127 -0.038 -0.093
H -1.219 -0.994 1.522 1.144 -1.826 3.163

NCCC(=O)CCC(=O)O:

Energy above the relaxed shape: 3.868 eV

21
positions, forces
N -1.947 -0.089 1.245 -0.808 -2.223 0.738
C -1.912 1.281 0.953 6.053 -1.848 -6.981
C -0.304 1.828 0.897 -1.393 -4.682 2.446
C 0.535 0.968 0.014 -2.167 4.652 -8.868
O 0.536 1.285 -1.313 -0.256 -1.177 5.757
C 1.312 -0.142 0.359 -0.613 -1.823 2.781
C 1.782 -1.045 -0.680 -1.268 1.633 -1.549
C 0.597 -1.715 -1.392 19.815 3.000 -3.954
O -0.405 -1.836 -1.113 -21.319 -1.524 7.183
O 1.072 -2.257 -2.463 0.805 -2.108 -4.448
H -2.928 -0.337 1.405 0.559 -0.184 0.064
H -1.625 -0.709 0.485 -0.194 0.754 0.404
H -2.349 1.826 1.612 -3.058 3.434 3.979
H -2.195 1.436 -0.131 -0.289 0.606 1.208
H 0.084 1.732 1.915 -0.164 -0.227 0.199
H -0.323 2.815 0.725 0.099 3.347 -1.525
H 0.681 -0.722 1.014 -0.177 -0.237 0.952
H 2.055 0.294 0.970 1.359 -0.008 0.938
H 2.377 -1.790 -0.290 1.407 -1.629 0.819
H 2.333 -0.428 -1.361 0.372 -0.266 -0.861
H 0.303 -2.666 -2.951 1.236 0.512 0.717

CN(C)COC(=O)/C=C/C(=O)O:

Energy above the relaxed shape: 4.809 eV

23
positions, forces
C -0.843 -2.292 1.064 -1.410 -2.010 0.793
N -1.976 -1.525 0.719 -2.404 2.324 -1.406
C -2.514 -1.812 -0.593 -3.213 -0.111 -1.313
C -1.825 -0.092 0.829 -3.277 0.911 5.172
O -0.859 0.603 0.062 -8.657 -1.396 -5.001
C 0.235 0.791 0.518 4.815 0.568 3.588
O 0.519 0.412 1.607 2.153 -0.633 2.993
C 1.087 1.479 -0.352 6.253 1.948 -2.218
C 2.467 1.731 -0.078 -3.181 -1.211 -2.940
C 3.399 2.204 -1.234 9.784 -2.864 18.107
O 4.637 2.468 -0.919 -3.747 -1.308 -1.111
O 2.930 2.518 -2.204 -9.561 2.459 -12.706
H -0.562 -1.989 2.078 0.554 -0.540 -0.464
H -0.159 -2.204 0.295 2.542 0.589 -1.072
H -1.133 -3.381 0.927 0.149 1.057 0.964
H -3.506 -1.059 -0.816 2.692 -2.230 0.732
H -1.792 -1.557 -1.376 -0.025 -0.279 -0.214
H -2.884 -2.929 -0.736 0.880 2.283 0.494
H -1.621 0.064 1.968 0.293 -0.044 -2.146
H -2.894 0.522 0.803 2.737 -1.859 -0.991
H 0.807 1.610 -1.398 -0.375 0.288 0.405
H 2.889 1.358 0.816 0.539 0.185 0.785
H 3.522 3.000 -2.692 2.459 1.875 -2.452

CC#CC[C@@H](Cl)C(C)C:

Energy above the relaxed shape: 5.253 eV

22
positions, forces
C 2.450 -2.681 1.008 3.765 -3.982 2.799
C 1.462 -2.120 0.284 -7.835 4.275 -5.883
C 0.545 -1.604 -0.452 3.162 -1.798 3.620
C -0.566 -0.841 -1.240 2.960 -12.967 -1.773
C -0.187 0.420 -1.225 -4.923 8.611 1.245
Cl -1.582 1.083 -2.434 0.991 0.522 0.227
C -0.404 1.176 0.152 -8.610 4.350 -6.254
C -1.666 0.737 0.839 -5.291 1.747 -0.886
C -0.307 2.721 0.119 2.471 -4.331 -2.154
H 2.852 -1.994 1.738 0.043 0.206 0.425
H 3.336 -2.936 0.358 -0.862 -0.124 0.665
H 2.113 -3.654 1.616 0.740 1.992 -1.410
H -0.213 -1.497 -2.285 -1.588 2.327 2.063
H -1.487 -1.343 -0.936 -0.178 1.271 -0.115
H 0.696 0.709 -1.599 3.068 0.648 -1.727
H 0.167 0.666 0.610 9.095 -5.138 6.620
H -1.916 1.273 1.835 0.986 -1.095 -1.417
H -1.932 -0.338 0.880 0.784 0.584 0.393
H -2.616 1.149 0.161 2.157 -0.881 1.494
H 0.678 2.747 -0.337 0.125 1.477 -0.224
H -1.077 3.143 -0.435 -1.154 0.744 -0.940
H -0.262 2.975 1.089 0.099 1.563 3.233

CC(C)/C=N/Cc1ccncc1:

Energy above the relaxed shape: 0.539 eV

26
positions, forces
C -2.069 1.930 -0.864 -0.170 0.577 -1.155
C -2.437 0.435 -0.914 -0.060 1.650 2.283
C -3.829 0.213 -0.289 0.022 -0.602 -1.255
C -1.432 -0.364 -0.151 -2.044 -2.852 -1.718
N -0.461 0.070 0.464 2.077 1.402 1.296
C 0.451 -0.865 1.126 -1.538 1.531 1.033
C 1.828 -0.636 0.669 1.316 -1.089 -0.512
C 2.336 0.614 0.325 1.931 -3.357 0.393
C 3.682 0.684 0.003 1.199 -0.672 -0.735
N 4.557 -0.360 -0.102 -1.822 -0.280 0.732
C 4.008 -1.578 0.214 0.778 1.536 -0.658
C 2.691 -1.753 0.573 -0.375 0.813 0.279
H -2.824 2.472 -1.482 0.559 -0.205 0.431
H -2.084 2.378 0.138 -0.041 -0.451 -0.157
H -1.065 2.142 -1.301 -0.751 -0.309 0.333
H -2.521 0.115 -1.917 0.326 -0.506 -1.167
H -4.100 -0.853 -0.285 0.023 0.280 -0.159
H -4.562 0.772 -0.874 -0.046 -0.180 0.051
H -3.893 0.547 0.710 0.148 0.501 1.164
H -1.638 -1.481 -0.210 0.225 0.762 0.179
H 0.388 -0.622 2.221 0.089 -0.297 -0.793
H 0.086 -1.862 0.985 0.158 -0.892 -0.081
H 1.757 1.429 0.391 -1.935 2.879 0.065
H 4.124 1.625 -0.276 0.003 0.300 0.075
H 4.690 -2.401 0.115 0.089 -0.326 0.078
H 2.339 -2.737 0.826 -0.162 -0.212 0.002

C[S@@](=O)CC(=O)/C=C\CO:

Energy above the relaxed shape: 0.200 eV

20
positions, forces
C -0.934 2.070 1.237 0.010 0.022 -0.009
S -1.926 0.740 0.564 -0.010 0.008 -0.042
O -1.555 0.618 -0.870 -0.052 0.000 0.096
C -1.135 -0.643 1.464 0.006 -0.026 0.004
C 0.292 -0.833 0.990 -0.024 0.010 -0.004
O 1.188 -0.172 1.476 0.014 0.005 0.004
C 0.471 -1.785 -0.127 0.009 0.004 -0.005
C 1.084 -1.465 -1.272 0.026 -0.009 0.020
C 1.629 -0.113 -1.627 -0.893 0.285 0.030
O 0.715 0.499 -2.556 5.140 -0.882 -2.229
H -1.268 2.970 0.726 0.008 -0.020 0.009
H -1.125 2.150 2.306 -0.001 -0.001 -0.003
H 0.121 1.882 1.048 -0.016 0.005 0.002
H -1.171 -0.388 2.522 0.006 0.001 0.003
H -1.760 -1.509 1.257 0.001 0.005 -0.003
H -0.042 -2.735 -0.036 0.000 -0.001 -0.009
H 1.072 -2.186 -2.080 0.005 -0.009 -0.005
H 2.607 -0.217 -2.092 -0.146 0.146 -0.254
H 1.742 0.511 -0.740 0.050 -0.049 -0.021
H -0.073 0.616 -2.156 -4.135 0.505 2.415

CP(C)C[SiH2]Oc1ccccc1:

Energy above the relaxed shape: 4.449 eV

27
positions, forces
C -1.906 0.595 -0.486 1.965 2.402 -1.166
P -1.498 0.853 -2.211 1.838 -0.519 -1.882
C -2.395 -0.534 -3.047 -3.536 -0.931 4.203
C 0.281 -0.014 -2.310 -4.797 0.286 9.518
Si 1.510 1.034 -1.394 3.202 -1.043 -10.422
O 1.337 1.331 0.039 -0.836 2.038 4.847
C 1.190 0.546 1.080 -2.154 4.178 5.946
C 0.692 1.234 2.257 1.271 -5.356 1.614
C 0.609 0.360 3.523 -0.431 5.969 -5.320
C 0.903 -0.887 3.498 2.183 -4.093 -2.288
C 1.434 -1.432 2.306 -0.872 -3.545 2.207
C 1.534 -0.753 1.185 0.919 0.221 -4.705
H -1.729 -0.311 -0.160 0.885 -5.253 1.112
H -2.887 0.740 -0.321 -3.408 1.026 0.506
H -1.309 1.127 0.224 0.221 1.253 0.039
H -2.340 -1.552 -2.376 0.077 2.273 -1.834
H -2.210 -0.694 -4.063 0.662 -0.197 -1.365
H -3.555 -0.215 -2.968 2.372 -0.796 -0.272
H 0.523 -0.172 -3.207 1.940 -1.136 -7.196
H 0.023 -1.047 -1.757 0.926 1.998 -1.175
H 1.783 2.359 -2.294 -0.596 -1.357 1.420
H 2.783 0.205 -1.708 -0.486 0.588 0.630
H 0.514 2.259 2.364 -0.303 1.279 -0.316
H 0.265 0.825 4.338 -1.230 1.683 3.018
H 0.865 -1.553 4.288 -0.324 -0.833 1.725
H 1.565 -2.533 2.269 0.297 0.876 0.118
H 1.834 -1.081 0.170 0.214 -1.010 1.040

CS(=O)(=O)[C@@H](C(N)=O)c1ccccc1:

Energy above the relaxed shape: 2.759 eV

25
positions, forces
C 1.551 0.243 2.022 -1.423 -6.679 -1.001
S 2.015 0.046 0.360 2.669 9.885 1.016
O 2.192 -1.233 -0.009 1.047 -7.082 -1.489
O 3.138 1.054 0.171 -2.524 -2.429 0.271
C 0.668 0.702 -0.555 -1.184 0.926 -0.988
C 0.920 0.583 -2.059 -0.780 -2.245 -3.316
N 2.069 1.163 -2.559 -2.930 -0.322 4.284
O 0.115 -0.071 -2.798 2.277 2.208 2.181
C -0.633 0.073 -0.197 -0.813 -0.845 1.417
C -1.602 0.697 0.525 1.603 6.134 0.350
C -2.787 0.222 0.980 -3.410 -2.459 1.658
C -3.078 -1.155 0.770 2.035 0.791 -1.247
C -2.010 -1.860 -0.025 -9.558 -3.594 4.670
C -0.933 -1.280 -0.300 7.982 0.548 -5.004
H 0.707 -0.542 2.199 1.213 1.539 -0.224
H 1.272 1.146 2.264 -1.380 4.747 1.016
H 2.363 -0.111 2.588 1.253 -0.216 0.685
H 0.618 1.786 -0.392 0.072 -0.220 0.452
H 2.238 1.051 -3.479 0.871 -0.353 -3.312
H 2.701 1.508 -1.874 0.836 0.288 0.076
H -1.410 1.839 0.742 -0.380 -2.104 -0.376
H -3.536 0.830 1.607 1.535 -0.740 -1.211
H -3.996 -1.627 1.165 0.771 0.221 -0.509
H -2.223 -2.956 -0.139 0.635 1.230 -0.290
H -0.227 -1.909 -0.917 -0.419 0.768 0.890